## Binding of pairs of molecules, computed (isolated molecules, best geometry found, against the relaxed molecules far apart, from a machine-learned potential, ±0.4 kJ/mol)

pair	binding energy (kJ/mol)	closest contact
methylphosphine, CP with glyoxal, O=CC=O	14.3	H···O 2.65 Å
cyanide, [C-]#N with acetaldehyde, CC=O	50.8	N···H 2.42 Å
OC[C@@H](Cl)Br with hydrogen chloride, Cl	25.0	O···H 1.87 Å
methylammonium, C[NH3+] with pyridine, c1ccncc1	118.4	H···N 1.56 Å
O=C/C=C/F with benzonitrile, N#Cc1ccccc1	16.7	H···N 2.33 Å
Clc1cnc[nH]1 with tetrahydrofuran, C1CCOC1	43.2	H···O 1.79 Å
C#C[C@@H](O)CC with acetonitrile, CC#N	22.5	H···N 2.28 Å
CC[SiH2]OC[SiH3] with formamide, NC=O	30.3	O···H 1.95 Å

13
CP and O=CC=O, binding energy 14.3 kJ/mol
C 0.2245 0.6093 -1.9068
P -0.2644 1.3966 -0.3138
H -0.1260 -0.4210 -1.9037
H -0.1697 1.1258 -2.7768
H 1.3112 0.5883 -1.9659
H 0.0919 2.7282 -0.6119
H -1.6335 1.5948 -0.5940
O 0.0318 -2.0793 0.1543
C 0.5216 -1.5721 1.1329
C -0.3332 -0.9405 2.2120
O 0.1421 -0.6288 3.2743
H 1.6045 -1.5659 1.3322
H -1.4008 -0.8353 1.9673

9
[C-]#N and CC=O, binding energy 50.8 kJ/mol
C 2.5802 -0.2518 -1.0919
N 1.8525 -1.1767 -1.0653
C -0.2844 0.5448 0.7326
C -1.1191 -0.2236 -0.2388
O -2.3343 -0.1613 -0.2820
H 0.4611 1.1181 0.1812
H 0.2993 -0.1600 1.3251
H -0.9094 1.1739 1.3623
H -0.5461 -0.8634 -0.9233

11
OC[C@@H](Cl)Br and Cl, binding energy 25.0 kJ/mol
O -0.4161 -0.5129 1.2190
C 0.7083 -0.0574 0.4938
C 0.4566 -0.0752 -1.0016
Cl 1.8603 0.5755 -1.8407
Br 0.0850 -1.8964 -1.5730
H -0.5885 -1.4248 0.9616
H 0.8774 0.9743 0.7968
H 1.5987 -0.6458 0.7185
H -0.4151 0.5056 -1.2806
Cl -2.4131 1.7909 0.5361
H -1.7535 0.7663 0.9701